Electron affinities of radicals (computed, isolated molecules, 298.15 K, from a machine-learned potential, ±0.5 kcal/mol):

| radical | anion | electron affinity (kcal/mol) |
| --- | --- | --- |
| C=CC[N]OC(C)=O | C=CC[N-]OC(C)=O | 33.4 |
| CC#CC[N]OC(C)=O | CC#CC[N-]OC(C)=O | 33.9 |
| [CH2]C(=O)ONCC=C | C=CCNOC([CH2-])=O | 46.9 |
| [CH2]C(=O)ONCC#CC | [CH2-]C(=O)ONCC#CC | 47.5 |